Acidities (calculated, isolated molecules, 298.15 K, from a machine-learned potential, ±0.02 eV)

**CN=C(C)OC(C)=O**

ion formed,atom,deprotonation enthalpy (eV)
[CH2-]C(=O)OC(C)=NC,C,15.570

**OB(O)C1CCCC1O**

ion formed,atom,deprotonation enthalpy (eV)
[O-]B(O)C1CCCC1O,O,15.307

**OCc1cnsc1**

ion formed,atom,deprotonation enthalpy (eV)
[O-]Cc1cnsc1,O,15.793

**NCC1CCC(O)CC1**

ion formed,atom,deprotonation enthalpy (eV)
NCC1CCC([O-])CC1,O,16.125
[NH-]CC1CCC(O)CC1,N,17.045